Relaxed molecules, calculated positions (Å). Atoms in the order of the SMILES, hydrogens last

CC(=O)N/C=C\C(=O)OC[SiH3]

Angles: C1–C2–O3 123°, C1–C2–N4 115°, O3–C2–N4 122°, C2–N4–C5 122°, N4–C5–C6 124°, C5–C6–C7 122°, C6–C7–O8 126°, C6–C7–O9 112°, O8–C7–O9 122°, C7–O9–C10 115°, O9–C10–Si11 107°

atom	x (Å)	y (Å)	z (Å)
C1	3.120	-0.108	2.975
C2	3.194	0.187	1.500
O3	4.225	0.467	0.931
N4	1.979	0.137	0.842
C5	1.866	0.417	-0.493
C6	0.709	0.378	-1.183
C7	-0.551	0.021	-0.546
O8	-0.698	-0.264	0.630
O9	-1.575	0.038	-1.418
C10	-2.861	-0.296	-0.858
Si11	-4.120	-0.209	-2.253
H12	3.210	0.831	3.517
H13	2.188	-0.591	3.259
H14	3.962	-0.736	3.248
H15	1.125	-0.110	1.324
H16	2.800	0.680	-0.967
H17	0.702	0.613	-2.234
H18	-2.817	-1.290	-0.411
H19	-3.100	0.400	-0.054
H20	-5.440	-0.544	-1.687
H21	-4.148	1.154	-2.814
H22	-3.769	-1.176	-3.307

NC[C@@H](CBr)c1ccc(N)cc1

Angles: N1–C2–C3 110°, C2–C3–C4 112°, C2–C3–C6 111°, C4–C3–C6 109°, C3–C4–Br5 113°, C3–C6–C7 121°, C3–C6–C12 122°, C7–C6–C12 118°, C6–C7–C8 122°, C7–C8–C9 120°, C8–C9–N10 121°, C8–C9–C11 119°, N10–C9–C11 121°, C9–C11–C12 121°, C6–C12–C11 121°

atom	x (Å)	y (Å)	z (Å)
N1	-1.147	1.678	-1.987
C2	-1.167	2.117	-0.597
C3	0.123	1.686	0.094
C4	0.195	2.164	1.535
Br5	0.231	4.111	1.680
C6	0.279	0.182	0.074
C7	1.336	-0.418	-0.607
C8	1.485	-1.799	-0.645
C9	0.570	-2.626	0.006
N10	0.677	-4.016	-0.079
C11	-0.495	-2.036	0.689
C12	-0.635	-0.656	0.719
H13	-1.968	2.007	-2.475
H14	-1.159	0.666	-2.033
H15	-2.021	1.732	-0.021
H16	-1.232	3.204	-0.583
H17	0.956	2.120	-0.462
H18	-0.665	1.847	2.118
H19	1.106	1.823	2.017
H20	2.054	0.206	-1.124
H21	2.309	-2.239	-1.191
H22	0.254	-4.512	0.688
H23	1.610	-4.348	-0.258
H24	-1.220	-2.663	1.190
H25	-1.476	-0.231	1.252

O=C(O)CC/C(=N/O)C1CC1

Angles: O1–C2–O3 122°, O1–C2–C4 125°, O3–C2–C4 112°, C2–C4–C5 111°, C4–C5–C6 113°, C5–C6–N7 116°, C5–C6–C9 120°, N7–C6–C9 124°, C6–N7–O8 112°, C6–C9–C10 121°, C6–C9–C11 118°, C10–C9–C11 59°, C9–C10–C11 61°, C9–C11–C10 60°

atom	x (Å)	y (Å)	z (Å)
O1	2.119	-0.401	-1.184
C2	2.451	0.279	-0.247
O3	3.670	0.188	0.316
C4	1.606	1.338	0.405
C5	0.141	1.159	0.056
C6	-0.467	-0.086	0.647
N7	0.127	-0.565	1.674
O8	-0.511	-1.721	2.165
C9	-1.672	-0.678	0.037
C10	-2.514	0.112	-0.934
C11	-1.644	-0.990	-1.445
H12	4.147	-0.489	-0.180
H13	1.776	1.306	1.477
H14	1.970	2.302	0.043
H15	0.037	1.124	-1.028
H16	-0.430	2.023	0.402
H17	0.042	-1.946	2.915
H18	-2.188	-1.389	0.659
H19	-2.225	1.129	-1.151
H20	-3.579	-0.057	-0.892
H21	-2.109	-1.912	-1.753
H22	-0.745	-0.726	-1.982

C=C[C@@H](S/C=C/CC(C)=O)C(F)F

Angles: C1–C2–C3 123°, C2–C3–S4 112°, C2–C3–C11 113°, S4–C3–C11 107°, C3–S4–C5 99°, S4–C5–C6 123°, C5–C6–C7 123°, C6–C7–C8 109°, C7–C8–C9 116°, C7–C8–O10 121°, C9–C8–O10 123°, C3–C11–F12 111°, C3–C11–F13 109°, F12–C11–F13 107°

atom	x (Å)	y (Å)	z (Å)
C1	0.192	-3.073	0.682
C2	0.424	-2.692	-0.573
C3	-0.590	-1.976	-1.402
S4	-0.072	-0.260	-1.767
C5	-0.255	0.416	-0.163
C6	-0.705	1.655	0.047
C7	-0.714	2.310	1.397
C8	0.302	3.443	1.410
C9	1.726	3.064	1.716
O10	-0.030	4.579	1.156
C11	-0.839	-2.653	-2.735
F12	0.316	-2.758	-3.440
F13	-1.295	-3.912	-2.523
H14	0.950	-3.575	1.266
H15	-0.767	-2.899	1.152
H16	1.385	-2.866	-1.038
H17	-1.550	-1.933	-0.885
H18	0.092	-0.207	0.656
H19	-1.047	2.256	-0.788
H20	-1.692	2.743	1.602
H21	-0.469	1.575	2.166
H22	2.387	3.898	1.504
H23	2.018	2.188	1.138
H24	1.802	2.798	2.772
H25	-1.566	-2.123	-3.349